Computed vibrations (gas phase, harmonic):

C=C[C@@H](OC(=O)COC)OC(F)(F)F, C7H9F3O4:

Frequencies (harmonic, cm-1): 16, 33, 40, 62, 75, 104, 134, 142, 168, 214, 253, 302, 321, 356, 402, 426, 460, 476, 544, 573, 618, 654, 686, 723, 741, 899, 926, 953, 968, 973, 1008, 1034, 1044, 1100, 1168, 1184, 1200, 1206, 1211, 1246, 1281, 1310, 1318, 1320, 1369, 1402, 1415, 1465, 1483, 1487, 1500, 1521, 1706, 1834, 3007, 3013, 3094, 3104, 3138, 3154, 3156, 3192, 3251
Zero-point energy: 437.6 kJ/mol
Entropy at 298.15 K (vibrations below 60 cm^-1 counted as 60): 511.8 J/(mol K)
Rotational constants (GHz): 0.887, 0.471, 0.352

C=C[C@@H](OC(=O)COc1ccccc1)C(=O)O, C12H12O5:

Frequencies (harmonic, cm-1): 20, 28, 49, 60, 88, 98, 110, 121, 195, 215, 252, 286, 307, 318, 359, 420, 438, 516, 535, 548, 558, 583, 599, 606, 626, 658, 703, 712, 761, 765, 800, 837, 905, 918, 930, 965, 980, 997, 1006, 1016, 1019, 1042, 1045, 1050, 1108, 1116, 1144, 1170, 1193, 1201, 1258, 1281, 1290, 1315, 1322, 1344, 1363, 1366, 1389, 1412, 1452, 1480, 1493, 1535, 1640, 1651, 1693, 1803, 1837, 3048, 3076, 3132, 3160, 3184, 3189, 3192, 3204, 3211, 3219, 3256, 3772
Zero-point energy: 589.4 kJ/mol
Entropy at 298.15 K (vibrations below 60 cm^-1 counted as 60): 531.4 J/(mol K)
Rotational constants (GHz): 0.744, 0.340, 0.301

C=C[C@@H](OC(=O)COc1ccccc1)C(C)(C)C, C15H20O3:

Frequencies (harmonic, cm-1): 13, 24, 40, 56, 69, 71, 96, 109, 187, 219, 233, 253, 261, 270, 273, 280, 327, 339, 356, 372, 401, 420, 424, 463, 512, 520, 554, 577, 610, 625, 659, 703, 717, 766, 801, 805, 834, 901, 907, 924, 954, 956, 956, 966, 978, 997, 999, 1014, 1015, 1019, 1043, 1048, 1052, 1071, 1106, 1117, 1170, 1173, 1198, 1238, 1252, 1269, 1296, 1302, 1317, 1320, 1336, 1350, 1361, 1368, 1389, 1401, 1404, 1431, 1468, 1486, 1487, 1494, 1494, 1496, 1511, 1513, 1528, 1535, 1639, 1652, 1694, 1790, 3028, 3030, 3035, 3061, 3074, 3101, 3105, 3108, 3118, 3119, 3124, 3125, 3145, 3168, 3182, 3190, 3202, 3207, 3212, 3239
Zero-point energy: 844.6 kJ/mol
Entropy at 298.15 K (vibrations below 60 cm^-1 counted as 60): 578.2 J/(mol K)
Rotational constants (GHz): 0.583, 0.305, 0.283

C=C[C@@H](OC(=O)COc1ccccc1)N(C)C, C13H17NO3:

Frequencies (harmonic, cm-1): 18, 35, 48, 61, 63, 84, 104, 126, 195, 213, 225, 246, 271, 278, 301, 319, 370, 406, 421, 423, 490, 506, 518, 560, 586, 623, 625, 666, 704, 717, 767, 803, 838, 843, 883, 904, 938, 954, 973, 980, 998, 1014, 1014, 1042, 1050, 1075, 1104, 1107, 1116, 1123, 1171, 1179, 1194, 1198, 1249, 1252, 1296, 1305, 1317, 1334, 1348, 1354, 1362, 1388, 1410, 1448, 1472, 1486, 1487, 1489, 1496, 1505, 1513, 1529, 1535, 1638, 1652, 1700, 1779, 2995, 2998, 3065, 3087, 3095, 3123, 3128, 3134, 3139, 3149, 3183, 3185, 3191, 3204, 3208, 3214, 3243
Zero-point energy: 742.6 kJ/mol
Entropy at 298.15 K (vibrations below 60 cm^-1 counted as 60): 553.9 J/(mol K)
Rotational constants (GHz): 0.717, 0.345, 0.304